**Calculated bond dissociation enthalpy by substituent (isolated molecules, 298.15 K, from a machine-learned potential, ±0.02 eV)**

| substituent | molecule | product | bond dissociation enthalpy (eV) |
| --- | --- | --- | --- |
| cyclobutyl | N=C(CC1CCC1)OCC(=O)O | N=[C]OCC(=O)O + [CH2]C1CCC1 | 4.158 |
| chloro | N=C(CCl)OCC(=O)O | N=[C]OCC(=O)O + [CH2]Cl | 4.050 |
| allyl | C=CCCC(=N)OCC(=O)O | [CH2]CC=C + N=[C]OCC(=O)O | 4.192 |
| cyanomethyl | N#CCCC(=N)OCC(=O)O | [CH2]CC#N + N=[C]OCC(=O)O | 4.213 |
| H | CC(=N)OCC(=O)O | [CH3] + N=[C]OCC(=O)O | 4.219 |

| substituent | molecule | product | bond dissociation enthalpy (eV) |
| --- | --- | --- | --- |
| acetoxy | CC(=O)CC(O)COC(C)=O | CC(=O)C[CH]O + [CH2]OC(C)=O | 3.753 |
| hydroxy | CC(=O)CC(O)CO | CC(=O)C[CH]O + [CH2]O | 3.706 |
| acetyl | CC(=O)CC(O)CC(C)=O | [CH2]C(C)=O + CC(=O)C[CH]O | 3.538 |
| phenyl | CC(=O)CC(O)Cc1ccccc1 | CC(=O)C[CH]O + [CH2]c1ccccc1 | 3.259 |
| benzyl | CC(=O)CC(O)CCc1ccccc1 | CC(=O)C[CH]O + [CH2]Cc1ccccc1 | 3.808 |

| substituent | molecule | product | bond dissociation enthalpy (eV) |
| --- | --- | --- | --- |
| H | CC#CCCCN | [CH2]CCC#CC + [NH2] | 3.718 |
| cyclopropyl | CC#CCC(CN)C1CC1 | [CH2]C(CC#CC)C1CC1 + [NH2] | 3.727 |
| bromo | CC#CCC(Br)CN | [CH2]C(Br)CC#CC + [NH2] | 3.692 |
| tert-butyl | CC#CCC(CN)C(C)(C)C | [CH2]C(CC#CC)C(C)(C)C + [NH2] | 3.670 |
| propargyl | C#CCC(CN)CC#CC | C#CCC([CH2])CC#CC + [NH2] | 3.746 |